# Calculated reaction enthalpies from bond strengths (gas phase, 298.15 K, bond dissociation enthalpies in kJ/mol, ±2 kJ/mol)

COC(=O)N1CC(Cl)CC1=O + ammonia, N → NC(=O)N1CC(Cl)CC1=O + methanol, CO
Broken: C-O in COC(=O)N1CC(Cl)CC1=O 414, N-H in ammonia, N 449
Formed: C-N in NC(=O)N1CC(Cl)CC1=O 444, O-H in methanol, CO 438
ΔH = 863 - 882 = -19 kJ/mol